**Electron affinities of radicals (calculated, gas phase, 298.15 K, ±0.5 kcal/mol)**

radical	anion	electron affinity (kcal/mol)
[O]B(O)C1C=C(CCl)C1	[O-]B(O)C1C=C(CCl)C1	74.5